# Computed bond lengths and angles (isolated molecules, atoms numbered as in the SMILES, hydrogens last)

## CS(=O)(=O)[C@@H]1NC[C@H]2NC[C@@H](N)[C@]12N

| bond | length (Å) |
| --- | --- |
| C1-S2 | 1.764 |
| S2=O3 | 1.437 |
| S2=O4 | 1.442 |
| S2-C5 | 1.802 |
| C5-N6 | 1.464 |
| N6-C7 | 1.491 |
| C7-C8 | 1.514 |
| C8-N9 | 1.459 |
| N9-C10 | 1.496 |
| C10-C11 | 1.551 |
| C11-N12 | 1.454 |
| C11-C13 | 1.530 |
| C13-N14 | 1.463 |
| C13-C5 | 1.527 |
| C13-C8 | 1.518 |

| angle | value (degrees) |
| --- | --- |
| C1-S2-O3 | 107.7 |
| C1-S2-O4 | 108.8 |
| C1-S2-C5 | 103.2 |
| O3-S2-O4 | 119.1 |
| O3-S2-C5 | 110.9 |
| O4-S2-C5 | 105.9 |
| S2-C5-N6 | 112.0 |
| S2-C5-C13 | 112.4 |
| N6-C5-C13 | 104.5 |
| C5-N6-C7 | 110.0 |
| N6-C7-C8 | 100.4 |
| C7-C8-N9 | 124.6 |
| C7-C8-C13 | 102.2 |
| N9-C8-C13 | 101.5 |

## CS(=O)(=O)[C@@H]1NC[C@H]2NCCC[C@]2(S(=O)(=O)CBr)S1

| bond | length (Å) |
| --- | --- |
| C1-S2 | 1.762 |
| S2=O3 | 1.432 |
| S2=O4 | 1.434 |
| S2-C5 | 1.800 |
| C5-N6 | 1.426 |
| N6-C7 | 1.461 |
| C7-C8 | 1.525 |
| C8-N9 | 1.448 |
| N9-C10 | 1.461 |
| C10-C11 | 1.528 |
| C11-C12 | 1.528 |
| C12-C13 | 1.540 |
| C13-S14 | 1.829 |
| S14=O15 | 1.436 |
| S14=O16 | 1.434 |
| S14-C17 | 1.795 |
| C17-Br18 | 1.917 |
| C13-S19 | 1.819 |
| S19-C5 | 1.849 |
| C13-C8 | 1.556 |

| angle | value (degrees) |
| --- | --- |
| C1-S2-O3 | 109.2 |
| C1-S2-O4 | 108.4 |
| C1-S2-C5 | 102.2 |
| O3-S2-O4 | 120.4 |
| O3-S2-C5 | 107.8 |
| O4-S2-C5 | 107.3 |
| S2-C5-N6 | 108.1 |
| S2-C5-S19 | 105.3 |
| N6-C5-S19 | 116.6 |
| C5-N6-C7 | 114.7 |
| N6-C7-C8 | 112.7 |
| C7-C8-N9 | 111.6 |
| C7-C8-C13 | 114.4 |
| N9-C8-C13 | 113.9 |

## CS(=O)(=O)[C@@H]1NCC[C@@H]1S[C@@H]1CCCN1

| bond | length (Å) |
| --- | --- |
| C1-S2 | 1.761 |
| S2=O3 | 1.437 |
| S2=O4 | 1.440 |
| S2-C5 | 1.797 |
| C5-N6 | 1.452 |
| N6-C7 | 1.480 |
| C7-C8 | 1.528 |
| C8-C9 | 1.534 |
| C9-S10 | 1.821 |
| S10-C11 | 1.860 |
| C11-C12 | 1.540 |
| C12-C13 | 1.542 |
| C13-C14 | 1.525 |
| C14-N15 | 1.458 |
| C9-C5 | 1.531 |
| N15-C11 | 1.435 |

| angle | value (degrees) |
| --- | --- |
| C1-S2-O3 | 107.2 |
| C1-S2-O4 | 109.7 |
| C1-S2-C5 | 107.9 |
| O3-S2-O4 | 119.1 |
| O3-S2-C5 | 104.9 |
| O4-S2-C5 | 107.5 |
| S2-C5-N6 | 111.4 |
| S2-C5-C9 | 120.0 |
| N6-C5-C9 | 105.3 |
| C5-N6-C7 | 108.1 |
| N6-C7-C8 | 104.9 |
| C7-C8-C9 | 102.2 |
| C8-C9-S10 | 110.3 |
| C8-C9-C5 | 99.0 |

## CS(=O)(=O)[C@@H]1NCC[C@H]1S[C@@H]1CCCN1

| bond | length (Å) |
| --- | --- |
| C1-S2 | 1.764 |
| S2=O3 | 1.438 |
| S2=O4 | 1.437 |
| S2-C5 | 1.802 |
| C5-N6 | 1.443 |
| N6-C7 | 1.476 |
| C7-C8 | 1.547 |
| C8-C9 | 1.537 |
| C9-S10 | 1.817 |
| S10-C11 | 1.795 |
| C11-C12 | 1.543 |
| C12-C13 | 1.542 |
| C13-C14 | 1.538 |
| C14-N15 | 1.469 |
| C9-C5 | 1.539 |
| N15-C11 | 1.471 |

| angle | value (degrees) |
| --- | --- |
| C1-S2-O3 | 108.1 |
| C1-S2-O4 | 108.9 |
| C1-S2-C5 | 103.5 |
| O3-S2-O4 | 119.4 |
| O3-S2-C5 | 108.2 |
| O4-S2-C5 | 107.6 |
| S2-C5-N6 | 110.2 |
| S2-C5-C9 | 108.4 |
| N6-C5-C9 | 107.8 |
| C5-N6-C7 | 107.2 |
| N6-C7-C8 | 107.7 |
| C7-C8-C9 | 105.5 |
| C8-C9-S10 | 114.8 |
| C8-C9-C5 | 103.2 |

## CS(=O)(=O)[C@@H]1NCC[C@H]1S[C@H]1CCCN1

| bond | length (Å) |
| --- | --- |
| C1-S2 | 1.763 |
| S2=O3 | 1.438 |
| S2=O4 | 1.438 |
| S2-C5 | 1.787 |
| C5-N6 | 1.461 |
| N6-C7 | 1.468 |
| C7-C8 | 1.529 |
| C8-C9 | 1.539 |
| C9-S10 | 1.811 |
| S10-C11 | 1.816 |
| C11-C12 | 1.546 |
| C12-C13 | 1.528 |
| C13-C14 | 1.526 |
| C14-N15 | 1.466 |
| C9-C5 | 1.557 |
| N15-C11 | 1.469 |

| angle | value (degrees) |
| --- | --- |
| C1-S2-O3 | 108.6 |
| C1-S2-O4 | 108.4 |
| C1-S2-C5 | 102.7 |
| O3-S2-O4 | 119.1 |
| O3-S2-C5 | 107.8 |
| O4-S2-C5 | 109.0 |
| S2-C5-N6 | 109.4 |
| S2-C5-C9 | 111.7 |
| N6-C5-C9 | 108.7 |
| C5-N6-C7 | 103.6 |
| N6-C7-C8 | 105.1 |
| C7-C8-C9 | 103.4 |
| C8-C9-S10 | 108.9 |
| C8-C9-C5 | 103.1 |

## CS(=O)(=O)[C@@H]1NCC[C@@]2(S(=O)(=O)c3ccon3)[C@@H]1CCC[C@@H]2S

| bond | length (Å) |
| --- | --- |
| C1-S2 | 1.762 |
| S2=O3 | 1.438 |
| S2=O4 | 1.435 |
| S2-C5 | 1.799 |
| C5-N6 | 1.446 |
| N6-C7 | 1.462 |
| C7-C8 | 1.540 |
| C8-C9 | 1.551 |
| C9-S10 | 1.847 |
| S10=O11 | 1.433 |
| S10=O12 | 1.433 |
| S10-C13 | 1.774 |
| C13:C14 | 1.417 |
| C14:C15 | 1.352 |
| C15:O16 | 1.347 |
| O16:N17 | 1.380 |
| C9-C18 | 1.545 |
| C18-C19 | 1.539 |
| C19-C20 | 1.521 |
| C20-C21 | 1.520 |
| C21-C22 | 1.530 |
| C22-S23 | 1.827 |
| C18-C5 | 1.539 |
| C22-C9 | 1.550 |
| N17:C13 | 1.308 |

| angle | value (degrees) |
| --- | --- |
| C1-S2-O3 | 108.3 |
| C1-S2-O4 | 109.1 |
| C1-S2-C5 | 102.2 |
| O3-S2-O4 | 119.4 |
| O3-S2-C5 | 108.4 |
| O4-S2-C5 | 108.1 |
| S2-C5-N6 | 107.7 |
| S2-C5-C18 | 111.0 |
| N6-C5-C18 | 115.1 |
| C5-N6-C7 | 112.3 |
| N6-C7-C8 | 115.2 |
| C7-C8-C9 | 115.7 |
| C8-C9-S10 | 103.8 |
| C8-C9-C18 | 110.1 |